# Calculated geometry (gas phase, Å, at the energy minimum)

20
C7H9FO3
H 1.94 1.09 -0.60
C 0.20 2.16 -1.23
H 1.85 -1.04 1.10
C 0.95 1.34 -0.22
H 1.08 1.96 0.67
C -0.73 -1.70 -1.11
H -2.33 -2.85 -0.47
H -1.80 -1.55 0.73
H 0.47 3.40 -2.59
C 0.19 0.08 0.15
H 0.80 -1.40 3.28
F -0.90 -0.44 2.78
O -1.00 2.19 -1.35
C 0.33 -0.87 2.47
H -0.84 0.34 0.41
H -0.62 -2.23 -2.05
C -1.67 -2.04 -0.22
C 0.86 -0.65 1.27
O 1.03 2.89 -2.00
O 0.20 -0.72 -1.03

Structure: C=CO[C@@H](/C=C\F)CC(=O)O

17
C6H8ClFO
O 0.79 -0.70 0.99
H -0.04 2.38 -2.05
H -1.03 -0.56 0.01
H 0.08 -2.76 -0.27
H 1.51 0.65 -1.26
F -1.66 1.51 -1.21
C 0.03 -0.61 -0.22
C -0.54 1.04 2.03
H -0.68 1.60 2.94
H 1.38 -1.98 -1.20
Cl -0.63 -2.07 -2.40
H -1.20 1.24 1.20
H 1.08 -0.03 2.85
C 0.46 0.57 -1.02
C 0.33 -1.93 -0.92
C -0.34 1.52 -1.47
C 0.44 0.14 2.00

Structure: C=CO[C@@H](/C=C\F)CCl

25
C11H11FO2
C 2.15 0.13 3.11
C 1.69 1.19 2.34
H 2.05 -1.99 3.41
H -1.58 1.13 0.19
H 0.45 -2.38 1.56
H -0.06 -0.59 -2.47
H 2.04 2.19 2.54
C -2.81 -1.44 -1.14
H 0.48 1.81 0.67
H 1.22 0.54 -4.24
O -0.46 1.18 -1.44
C 1.70 -1.16 2.82
H 2.84 0.30 3.91
C -1.26 0.41 -0.57
C 0.09 0.48 -2.49
C -2.44 -0.17 -1.28
C 0.79 0.98 1.29
C 0.35 -0.31 1.03
F -3.88 -1.91 -1.79
O -0.54 -0.63 0.04
H -2.99 0.49 -1.92
H 0.92 2.18 -3.41
C 0.81 -1.38 1.79
H -2.33 -2.18 -0.53
C 0.78 1.11 -3.43

Structure: C=CO[C@@H](/C=C/F)Oc1ccccc1

25
C11H11FO2
H 2.27 -0.57 -2.56
O -0.94 -0.89 0.15
C -0.00 -0.96 3.65
C -2.43 0.53 -2.55
F -2.19 1.83 -2.29
H 0.19 1.72 -2.65
H 1.85 1.62 -3.45
C 1.36 -0.04 -2.33
C 1.10 1.17 -2.83
H 2.44 1.09 2.52
C -0.61 -0.22 -1.02
O 0.59 -0.80 -1.51
C 1.56 0.45 2.51
H -0.37 -1.42 4.55
C -1.73 -0.44 -1.98
C 1.11 -0.13 3.68
H -1.96 -1.46 -2.23
C 0.92 0.22 1.29
C -0.20 -0.60 1.28
H -3.23 0.39 -3.26
C -0.66 -1.20 2.45
H -0.45 0.84 -0.82
H 1.30 0.66 0.39
H 1.63 0.05 4.61
H -1.54 -1.83 2.40

Structure: C=CO[C@@H](/C=C\F)Oc1ccccc1

16
C5H6FNO3
H 0.89 2.29 0.20
H -0.51 -0.28 -0.85
C 0.07 0.26 -0.11
O 1.70 -1.12 -1.08
C 0.37 1.66 -0.51
H -1.41 -2.96 1.46
H -0.45 -2.29 0.03
O -0.51 0.26 1.14
F 0.29 3.34 -2.10
N 1.41 -0.51 -0.06
C -1.01 -0.93 1.58
C 0.02 2.09 -1.71
H -0.49 1.52 -2.46
O 2.07 -0.42 0.95
H -1.49 -0.79 2.54
C -0.95 -2.11 0.98

Structure: C=CO[C@@H](/C=C/F)[N+](=O)[O-]

29
C9H17NO2
H -0.59 0.36 -1.94
C 1.51 2.80 -1.00
N 0.63 2.03 -1.84
H 2.37 2.20 -0.72
C -1.81 -0.32 1.49
C 1.13 -2.13 0.37
H 1.86 3.67 -1.56
C -0.33 2.81 -2.59
H -3.41 0.48 2.55
H -0.69 -1.45 -0.53
H 1.26 0.70 0.49
C -2.48 -0.06 2.61
H -2.11 -0.39 3.57
O -0.65 -1.04 1.49
H 1.42 -4.24 0.67
C 0.64 -3.50 0.83
H -1.05 3.33 -1.94
C 0.03 -1.10 0.22
C 0.54 0.24 -0.18
H -2.15 0.01 0.52
H -0.23 -3.79 0.23
H 1.62 -2.23 -0.60
C 0.15 0.84 -1.31
H 1.01 3.15 -0.08
H -0.89 2.16 -3.26
O 0.34 -3.55 2.21
H 0.19 3.55 -3.19
H -0.23 -2.79 2.39
H 1.88 -1.76 1.08

Structure: C=CO[C@@H](/C=C/N(C)C)CCO